Stick-man cut from potassium bromide, K26Br26, calculated

Root-mean-square spreads of the atoms along three axes (Å): as cut 8.6 × 3.6 × 1.7, relaxed 7.0 × 2.7 × 2.4

Energy released: 14.3 eV, ±2%

As cut (Å):
Br -6.41 0.04 -9.59
K -6.41 -0.01 -6.44
Br -6.39 -0.00 9.61
K -6.42 3.19 -9.61
K -6.39 3.23 9.58
K -3.20 -0.03 -9.60
Br -3.19 -0.05 -6.40
K -3.20 0.02 -3.20
Br -3.21 0.01 0.01
K -3.20 0.01 3.21
Br -3.17 -0.02 6.39
K -3.20 -0.02 9.59
Br -3.19 -0.02 12.78
K -3.21 0.04 16.01
Br -3.22 3.18 -9.59
K -3.19 3.21 -6.36
Br -3.19 3.22 -3.19
K -3.18 3.23 0.01
Br -3.22 3.20 9.59
K -3.20 3.21 12.81
Br 0.01 -3.20 12.81
K -0.01 -0.00 -6.45
Br 0.00 -0.01 -3.19
K 0.01 0.01 0.04
Br -0.01 0.03 3.21
K 0.01 -0.02 6.41
Br -0.02 0.01 9.60
K -0.02 -0.03 12.81
Br -0.00 0.01 15.96
K 0.02 3.22 -3.20
Br 0.00 3.21 -0.00
K -0.02 3.19 3.21
Br -0.01 3.21 6.41
K 0.02 3.22 9.58
Br -0.01 3.17 12.83
K -0.02 3.19 16.00
K 3.21 -0.00 -9.56
Br 3.20 -0.04 -6.40
K 3.22 0.00 -3.22
Br 3.20 0.00 0.01
K 3.20 -0.02 9.62
Br 3.20 -0.02 12.79
Br 3.23 3.22 -9.57
K 3.19 3.19 -6.40
Br 3.24 3.19 -3.20
Br 3.23 3.22 9.65
K 3.20 3.19 12.78
Br 6.41 0.00 -9.62
Br 6.37 -0.04 9.58
K 6.42 -0.05 12.77
K 6.42 3.24 -9.60
Br 6.40 3.21 12.80

Relaxed (Å):
Br (-3.49, 2.84, -0.07); K (-4.30, -0.21, -0.52); Br (-7.67, -1.14, 6.10); K (-1.67, 5.35, 0.77); K (-6.35, 1.51, 5.52); K (-2.78, 3.56, -3.07); Br (-3.18, 0.38, -3.43); K (-0.86, 1.08, -1.28); Br (-1.65, -0.92, 0.96); K (-1.35, -2.00, 3.92); Br (-3.70, 0.03, 4.62); K (-4.91, -1.97, 7.15); Br (-3.80, -0.56, 9.86); K (-1.61, 0.11, 12.51); Br (-0.73, 6.01, -2.22); K (0.82, 5.51, -4.87); Br (0.17, 2.62, -3.93); K (-1.93, 1.83, 2.76); Br (-4.41, 3.12, 7.34); K (-4.20, 2.61, 10.45); Br (0.09, -2.57, 12.66); K (-0.35, -0.42, -4.85); Br (1.25, -1.06, -2.22); K (1.95, -0.05, 0.82); Br (1.05, 0.18, 3.93); K (-2.08, 0.72, 7.38); Br (-1.81, -2.84, 6.84); K (-1.40, -2.79, 9.94); Br (-3.63, 2.37, 13.50); K (2.18, 4.19, -1.55); Br (0.51, 3.02, 0.86); K (1.34, 3.40, 3.94); Br (-1.48, 4.92, 3.84); K (-1.91, 4.95, 7.05); Br (-1.53, 4.57, 10.20); K (-1.24, 4.25, 13.30); K (4.18, -1.47, -8.57); Br (2.41, 0.17, -6.53); K (3.19, 1.06, -3.51); Br (4.04, 1.86, -0.64); K (2.10, 0.14, 7.10); Br (0.09, -0.04, 9.53); Br (5.90, 1.15, -9.21); K (4.22, 2.69, -7.16); Br (3.65, 4.34, -4.56); Br (0.50, 2.92, 6.86); K (1.30, 2.91, 9.98); Br (5.75, -3.11, -10.59); Br (3.90, 1.06, 9.46); K (2.34, -0.50, 11.78); K (7.42, -0.70, -11.11); Br (0.95, 2.10, 13.05)